# Tautomers (computed, isolated molecules, 298.15 K, from a machine-learned potential, ±2 kJ/mol)

{"tautomer_a": "CC(=O)OC(Cl)CC(F)F", "tautomer_b": "C=C(O)OC(Cl)CC(F)F", "delta_h_a_to_b_kj_per_mol": 108.9, "delta_g_a_to_b_kj_per_mol": 112.0}
{"tautomer_a": "CC(=O)OC(Cl)Cc1ccco1", "tautomer_b": "C=C(O)OC(Cl)Cc1ccco1", "delta_h_a_to_b_kj_per_mol": 106.6, "delta_g_a_to_b_kj_per_mol": 109.2}
{"tautomer_a": "CC(=O)OC(S)CC1CC1", "tautomer_b": "C=C(O)OC(S)CC1CC1", "delta_h_a_to_b_kj_per_mol": 120.5, "delta_g_a_to_b_kj_per_mol": 124.3}
{"tautomer_a": "CC(=O)OC(S)C[SiH3]", "tautomer_b": "C=C(O)OC(S)C[SiH3]", "delta_h_a_to_b_kj_per_mol": 112.0, "delta_g_a_to_b_kj_per_mol": 114.2}
{"tautomer_a": "CC(=O)OC([SiH3])CC1CO1", "tautomer_b": "C=C(O)OC([SiH3])CC1CO1", "delta_h_a_to_b_kj_per_mol": 116.8, "delta_g_a_to_b_kj_per_mol": 114.9}
{"tautomer_a": "CC(=O)OCC(OC(C)=O)c1ccc(F)cc1", "tautomer_b": "C=C(O)OCC(OC(C)=O)c1ccc(F)cc1", "delta_h_a_to_b_kj_per_mol": 111.6, "delta_g_a_to_b_kj_per_mol": 109.8}
{"tautomer_a": "CC(=O)OCC(OC(C)=O)c1ccc(F)cc1", "tautomer_b": "C=C(O)OCC(OC(=C)O)c1ccc(F)cc1", "delta_h_a_to_b_kj_per_mol": 219.8, "delta_g_a_to_b_kj_per_mol": 222.3}
{"tautomer_a": "CC(=O)OCC(OC(C)=O)c1ccc(F)cc1", "tautomer_b": "C=C(O)OC(COC(C)=O)c1ccc(F)cc1", "delta_h_a_to_b_kj_per_mol": 106.3, "delta_g_a_to_b_kj_per_mol": 106.0}
{"tautomer_a": "CC(=O)OCC(S)OC(C)=O", "tautomer_b": "C=C(O)OCC(S)OC(=C)O", "delta_h_a_to_b_kj_per_mol": 228.4, "delta_g_a_to_b_kj_per_mol": 228.6}
{"tautomer_a": "CC(=O)OCC(S)OC(C)=O", "tautomer_b": "C=C(O)OCC(S)OC(C)=O", "delta_h_a_to_b_kj_per_mol": 115.7, "delta_g_a_to_b_kj_per_mol": 115.3}
{"tautomer_a": "CC(=O)OCC(S)OC(C)=O", "tautomer_b": "C=C(O)OC(S)COC(C)=O", "delta_h_a_to_b_kj_per_mol": 115.3, "delta_g_a_to_b_kj_per_mol": 117.0}
{"tautomer_a": "CCC(CCN)OC(C)=O", "tautomer_b": "C=C(O)OC(CC)CCN", "delta_h_a_to_b_kj_per_mol": 114.3, "delta_g_a_to_b_kj_per_mol": 114.5}